Electron affinities of radicals (computed, isolated molecules, 298.15 K, ±0.019 eV)

radical	anion	electron affinity (eV)
CC(=O)OCO[O]	CC(=O)OCO[O-]	1.909
[CH2]C(=O)OCOO	[CH2-]C(=O)OCOO	2.466